## Bonds broken and formed, calculated (gas phase, 298.15 K, bond dissociation enthalpies in kcal/mol, machine-learned potential, ±0.5 kcal/mol)

FC(F)(F)OCCC(Br)Br + S → SCC(Br)Br + COC(F)(F)F: ΔH 6.3 kcal/mol
  broken: C-C in FC(F)(F)OCCC(Br)Br 90.1, S-H in S 90.9
  formed: C-S in SCC(Br)Br 73.9, C-H in COC(F)(F)F 100.8

COCNCC1CC1 + Cl → ClC1CC1 + CNCOC: ΔH 10.4 kcal/mol
  broken: C-C in COCNCC1CC1 93.2, Cl-H in Cl 103.0
  formed: C-Cl in ClC1CC1 91.7, C-H in CNCOC 94.1

CC(=O)c1cccc(C(=O)NCO)c1 + CCl → CC(C)=O + O=C(NCO)c1cccc(Cl)c1: ΔH 1.0 kcal/mol
  broken: C-C in CC(=O)c1cccc(C(=O)NCO)c1 98.2, C-Cl in CCl 83.6
  formed: C-C in CC(C)=O 84.2, C-Cl in O=C(NCO)c1cccc(Cl)c1 96.6

Cc1cc2cccc(O)c2[nH]1 + Cl → Cc1cc2cccc(Cl)c2[nH]1 + O: ΔH -2.5 kcal/mol
  broken: C-O in Cc1cc2cccc(O)c2[nH]1 112.0, Cl-H in Cl 103.0
  formed: C-Cl in Cc1cc2cccc(Cl)c2[nH]1 98.9, O-H in O 118.6